**Bond lengths and angles of CSC/C(O)=C/S(C)(=O)=O (calculated, gas phase, atoms numbered as in the SMILES, hydrogens last)**

bond: length (Å)
C1-S2: 1.802
S2-C3: 1.795
C3-C4: 1.505
C4-O5: 1.333
C4=C6: 1.349
C6-S7: 1.725
S7-C8: 1.764
S7=O9: 1.450
S7=O10: 1.430

angle: value (degrees)
C1-S2-C3: 99.1
S2-C3-C4: 117.0
C3-C4-O5: 110.6
C3-C4-C6: 123.4
O5-C4-C6: 126.0
C4-C6-S7: 123.2
C6-S7-C8: 104.9
C6-S7-O9: 107.6
C6-S7-O10: 109.9
C8-S7-O9: 106.9
C8-S7-O10: 107.4
O9-S7-O10: 119.2